## Computed conformers (isolated molecules, atoms numbered as in the SMILES, hydrogens last, ±0.1 kcal/mol)

### CC(=O)N[C@@](O)(C1CCCCC1)[C@@H]1CCO[C@@H]1NN

conformer: shape | relative energy (kcal/mol)
1: C1-C2-N4-C5 160°; C2-N4-C5-O6 -72°; N4-C5-O6-H24 -72°; N4-C5-C7-C8 51°; N4-C5-C13-C14 158°; C5 on C7 equatorial | 0.00
2: C1-C2-N4-C5 168°; C2-N4-C5-O6 -178°; N4-C5-O6-H24 -78°; N4-C5-C7-C8 -162°; N4-C5-C13-C14 165°; C5 on C7 equatorial | 1.23
3: C1-C2-N4-C5 -176°; C2-N4-C5-O6 -45°; N4-C5-O6-H24 48°; N4-C5-C7-C8 60°; N4-C5-C13-C14 104°; C5 on C7 equatorial; hydrogen bond O6-H···O3 1.82 Å | 2.26
4: C1-C2-N4-C5 175°; C2-N4-C5-O6 33°; N4-C5-O6-H24 -35°; N4-C5-C7-C8 -62°; N4-C5-C13-C14 61°; hydrogen bond O6-H···O3 1.78 Å | 4.07
5: C1-C2-N4-C5 -174°; C2-N4-C5-O6 159°; N4-C5-O6-H24 -97°; N4-C5-C7-C8 81°; N4-C5-C13-C14 179°; C5 on C7 equatorial; hydrogen bond O6-H···O16 1.89 Å | 5.04

### CC(=O)N[C@@](O)(C1CCCCC1)[C@H]1CCO[C@@H]1NN

1: C1-C2-N4-C5 177°; C2-N4-C5-O6 -48°; N4-C5-O6-H24 54°; N4-C5-C7-C8 -115°; N4-C5-C13-C14 175°; C5 on C7 equatorial; hydrogen bond O6-H···O3 1.95 Å | 0.00
2: C1-C2-N4-C5 -172°; C2-N4-C5-O6 28°; N4-C5-O6-H24 -38°; N4-C5-C7-C8 -164°; N4-C5-C13-C14 56°; C5 on C7 equatorial; hydrogen bond O6-H···O3 1.82 Å | 1.03
3: C1-C2-N4-C5 175°; C2-N4-C5-O6 177°; N4-C5-O6-H24 161°; N4-C5-C7-C8 -51°; N4-C5-C13-C14 42°; C5 on C7 equatorial | 3.57
4: C1-C2-N4-C5 -11°; C2-N4-C5-O6 -149°; N4-C5-O6-H24 -89°; N4-C5-C7-C8 -180°; N4-C5-C13-C14 -62°; C5 on C7 equatorial | 5.54
5: C1-C2-N4-C5 174°; C2-N4-C5-O6 179°; N4-C5-O6-H24 -177°; N4-C5-C7-C8 -56°; N4-C5-C13-C14 145°; C5 on C7 equatorial; hydrogen bond N18-H···O3 2.27 Å | 7.56